Bond lengths and angles of CCO[C@@H]1C[C@@H](C[C@@H](C)c2ccco2)N[C@@H](C(F)F)S1, computed (gas phase, atoms numbered as in the SMILES, hydrogens last):

bond: length (Å)
C1-C2: 1.508
C2-O3: 1.421
O3-C4: 1.402
C4-C5: 1.519
C5-C6: 1.529
C6-C7: 1.523
C7-C8: 1.542
C8-C9: 1.529
C8-C10: 1.492
C10:C11: 1.358
C11:C12: 1.433
C12:C13: 1.354
C13:O14: 1.361
C6-N15: 1.464
N15-C16: 1.434
C16-C17: 1.515
C17-F18: 1.353
C17-F19: 1.356
C16-S20: 1.837
S20-C4: 1.832
O14:C10: 1.365
C1-H21: 1.088
C1-H22: 1.089
C1-H23: 1.088
C2-H24: 1.096
C2-H25: 1.092
C4-H26: 1.095
C5-H27: 1.092
C5-H28: 1.093
C6-H29: 1.091
C7-H30: 1.096
C7-H31: 1.092
C8-H32: 1.093
C9-H33: 1.090
C9-H34: 1.090
C9-H35: 1.085
C11-H36: 1.076
C12-H37: 1.075
C13-H38: 1.074
N15-H39: 1.016
C16-H40: 1.091
C17-H41: 1.091

angle: value (degrees)
C1-C2-O3: 107.8
C2-O3-C4: 114.2
O3-C4-C5: 107.1
O3-C4-S20: 112.7
C5-C4-S20: 112.3
C4-C5-C6: 113.0
C5-C6-C7: 110.5
C5-C6-N15: 112.3
C7-C6-N15: 110.0
C6-C7-C8: 117.0
C7-C8-C9: 114.2
C7-C8-C10: 111.6
C9-C8-C10: 111.6
C8-C10-C11: 132.8